Conformers of Cc1ccc(/C=C/[C@H](O)OC(F)(F)F)cc1, computed (isolated molecules, atoms numbered as in the SMILES, hydrogens last, from a machine-learned potential, ±0.4 kJ/mol)

conformer	shape	relative energy (kJ/mol)
1	C4-C5-C6-C7 -7°; C6-C7-C8-O9 -8°; C7-C8-O9-H25 171°; C7-C8-O10-C11 -150°; C8-O10-C11-F12 -172°	0.0
2	C4-C5-C6-C7 177°; C6-C7-C8-O9 126°; C7-C8-O9-H25 -48°; C7-C8-O10-C11 -147°; C8-O10-C11-F12 65°	0.5
3	C4-C5-C6-C7 166°; C6-C7-C8-O9 -19°; C7-C8-O9-H25 -51°; C7-C8-O10-C11 -152°; C8-O10-C11-F12 -60°	0.6
4	C4-C5-C6-C7 -3°; C6-C7-C8-O9 135°; C7-C8-O9-H25 170°; C7-C8-O10-C11 -151°; C8-O10-C11-F12 -53°	2.0
5	C4-C5-C6-C7 -174°; C6-C7-C8-O9 -110°; C7-C8-O9-H25 -45°; C7-C8-O10-C11 -147°; C8-O10-C11-F12 -56°	4.0